Relaxed molecules, calculated positions (Å). Atoms in the order of the SMILES, hydrogens last

atom  x (Å)   y (Å)   z (Å)
C1    -0.636  1.618   -1.133
N2    -0.435  0.617   -0.095
C3    0.196   1.211   1.077
C4    0.277   -0.537  -0.611
C5    1.661   -0.217  -1.043
N6    2.734   0.092   -1.348
C7    0.295   -1.677  0.407
C8    -1.104  -1.915  0.912
O9    -1.383  -2.020  2.079
H10   0.308   2.056   -1.481
H11   -1.145  1.166   -1.984
H12   -1.264  2.414   -0.740
H13   0.238   0.493   1.892
H14   1.209   1.578   0.866
H15   -0.415  2.048   1.404
H16   -0.261  -0.871  -1.500
H17   0.951   -1.466  1.247
H18   0.654   -2.585  -0.082
H19   -1.882  -2.005  0.133

Bonds of each atom but hydrogen, with their lengths:
C1: N2 1.456, H10 1.097, H11 1.090, H12 1.087
N2: C1 1.456, C3 1.458, C4 1.451
C3: N2 1.458, H13 1.087, H14 1.098, H15 1.087
C4: N2 1.451, C5 1.485, C7 1.528, H16 1.091
C5: C4 1.485, N6 1.158
N6: C5 1.158
C7: C4 1.528, C8 1.506, H17 1.086, H18 1.092
C8: C7 1.506, O9 1.204, H19 1.105
O9: C8 1.204

Double bond: C8=O9
Triple bond: C5#N6

SMILES: CN(C)[C@@H](C#N)CC=O

atom  x (Å)   y (Å)   z (Å)
C1    -0.817  2.816   -0.725
O2    -0.791  1.562   -1.412
C3    0.280   0.801   -1.144
O4    1.164   1.141   -0.397
C5    0.255   -0.489  -1.922
C6    0.698   -1.686  -1.089
C7    -0.338  -2.097  -0.060
O8    -0.615  -1.019  0.848
C9    0.269   -0.878  1.862
C10   -0.005  0.367   2.646
O11   1.164   -1.654  2.072
H12   -0.869  2.654   0.349
H13   0.073   3.395   -0.956
H14   -1.709  3.323   -1.075
H15   -0.741  -0.638  -2.337
H16   0.942   -0.350  -2.759
H17   1.639   -1.462  -0.589
H18   0.868   -2.538  -1.748
H19   -1.295  -2.311  -0.532
H20   -0.002  -2.964  0.504
H21   0.445   0.280   3.630
H22   0.457   1.195   2.111
H23   -1.072  0.551   2.722

Bonds of each atom but hydrogen, with their lengths:
C1: O2 1.430, H12 1.087, H13 1.087, H14 1.084
O2: C1 1.430, C3 1.341
C3: O2 1.341, O4 1.206, C5 1.507
O4: C3 1.206
C5: C3 1.507, C6 1.524, H15 1.089, H16 1.092
C6: C5 1.524, C7 1.517, H17 1.089, H18 1.090
C7: C6 1.517, O8 1.436, H19 1.088, H20 1.088
O8: C7 1.436, C9 1.353
C9: O8 1.353, C10 1.497, O11 1.203
C10: C9 1.497, H21 1.086, H22 1.089, H23 1.085
O11: C9 1.203

Double bonds: C3=O4, C9=O11

SMILES: COC(=O)CCCOC(C)=O

atom  x (Å)   y (Å)   z (Å)
C1    0.202   -0.604  -1.945
S2    0.727   -0.964  -0.256
C3    -0.375  0.132   0.570
O4    0.052   1.493   0.850
C5    -0.104  0.612   1.919
Br6   1.468   0.071   2.865
H7    -0.851  -0.842  -2.084
H8    0.391   0.438   -2.188
H9    0.797   -1.237  -2.596
H10   -1.408  0.073   0.245
H11   -0.899  0.829   2.619

Bonds of each atom but hydrogen, with their lengths:
C1: S2 1.805, H7 1.088, H8 1.087, H9 1.086
S2: C1 1.805, C3 1.760
C3: S2 1.760, O4 1.454, C5 1.457, H10 1.085
O4: C3 1.454, C5 1.394
C5: C3 1.457, O4 1.394, Br6 1.913, H11 1.081
Br6: C5 1.913

SMILES: CS[C@@H]1O[C@@H]1Br

atom  x (Å)   y (Å)   z (Å)
C1    -4.185  2.034   1.523
C2    -2.926  2.083   0.671
C3    -2.082  0.875   0.847
C4    -2.191  -0.248  1.601
C5    -1.036  -1.045  1.317
C6    -0.300  -0.349  0.408
C7    0.957   -0.612  -0.276
C8    1.740   -1.715  0.074
C9    2.931   -1.982  -0.580
C10   3.382   -1.148  -1.606
N11   4.553   -1.449  -2.305
C12   2.605   -0.044  -1.957
C13   1.412   0.220   -1.301
O14   -0.932  0.827   0.113
H15   -4.797  1.171   1.261
H16   -3.937  1.964   2.581
H17   -4.783  2.930   1.373
H18   -3.190  2.181   -0.384
H19   -2.336  2.968   0.923
H20   -2.996  -0.484  2.274
H21   -0.796  -2.010  1.727
H22   1.418   -2.371  0.871
H23   3.521   -2.844  -0.294
H24   5.220   -1.990  -1.782
H25   4.991   -0.654  -2.739
H26   2.937   0.609   -2.753
H27   0.824   1.079   -1.587

Bonds of each atom but hydrogen, with their lengths:
C1: C2 1.521, H15 1.090, H16 1.089, H17 1.088
C2: C1 1.521, C3 1.484, H18 1.092, H19 1.093
C3: C2 1.484, C4 1.357, O14 1.365
C4: C3 1.357, C5 1.432, H20 1.075
C5: C4 1.432, C6 1.361, H21 1.076
C6: C5 1.361, C7 1.455, O14 1.367
C7: C6 1.455, C8 1.397, C13 1.396
C8: C7 1.397, C9 1.385, H22 1.081
C9: C8 1.385, C10 1.397, H23 1.083
C10: C9 1.397, N11 1.397, C12 1.395
N11: C10 1.397, H24 1.006, H25 1.006
C12: C10 1.395, C13 1.387, H26 1.082
C13: C7 1.396, C12 1.387, H27 1.080
O14: C3 1.365, C6 1.367

Aromatic bonds: C3:C4, C3:O14, C4:C5, C5:C6, C6:O14, C7:C8, C7:C13, C8:C9, C9:C10, C10:C12, C12:C13

SMILES: CCc1ccc(-c2ccc(N)cc2)o1

atom  x (Å)   y (Å)   z (Å)
O1    0.494   0.131   2.178
C2    -0.302  0.076   1.278
O3    -1.636  0.087   1.463
C4    0.047   -0.008  -0.136
C5    -0.327  -0.071  -1.376
C6    1.163   -0.077  -1.128
H7    -1.772  0.149   2.417
H8    -1.113  -0.098  -2.107
H9    1.711   -1.006  -1.244
H10   1.736   0.817   -1.344

Bonds of each atom but hydrogen, with their lengths:
O1: C2 1.203
C2: O1 1.203, O3 1.347, C4 1.459
O3: C2 1.347, H7 0.966
C4: C2 1.459, C5 1.297, C6 1.495
C5: C4 1.297, C6 1.511, H8 1.074
C6: C4 1.495, C5 1.511, H9 1.085, H10 1.084

Double bonds: O1=C2, C4=C5

SMILES: O=C(O)C1=CC1

atom  x (Å)   y (Å)   z (Å)
C1    -2.053  1.857   1.772
O2    -0.976  2.402   1.026
C3    -0.136  1.508   0.477
C4    -0.199  0.177   0.549
C5    0.835   -0.645  -0.118
O6    1.387   -1.518  0.807
O7    0.171   -1.410  -1.169
C8    0.934   -1.709  -2.219
F9    2.089   -2.313  -1.862
F10   1.294   -0.630  -2.927
F11   0.274   -2.524  -3.017
H12   -2.620  2.702   2.146
H13   -1.678  1.261   2.605
H14   -2.685  1.237   1.136
H15   0.654   2.008   -0.067
H16   -0.967  -0.359  1.085
H17   1.592   -0.024  -0.600
H18   2.085   -2.022  0.378

Bonds of each atom but hydrogen, with their lengths:
C1: O2 1.419, H12 1.084, H13 1.091, H14 1.090
O2: C1 1.419, C3 1.344
C3: O2 1.344, C4 1.334, H15 1.082
C4: C3 1.334, C5 1.480, H16 1.079
C5: C4 1.480, O6 1.387, O7 1.460, H17 1.091
O6: C5 1.387, H18 0.962
O7: C5 1.460, C8 1.332
C8: O7 1.332, F9 1.351, F10 1.340, F11 1.318
F9: C8 1.351
F10: C8 1.340
F11: C8 1.318

Double bond: C3=C4

SMILES: CO/C=C/[C@@H](O)OC(F)(F)F